**Electron affinities of radicals, computed (isolated molecules, 298.15 K, ±0.5 kcal/mol)**

radical	anion	electron affinity (kcal/mol)
CCc1cncc(C[NH])c1	CCc1cncc(C[NH-])c1	26.4